## Conformers of CO[C@H]1CCNC[C@H]1/C=N\O (calculated, isolated molecules, atoms numbered as in the SMILES, hydrogens last, ±0.1 kcal/mol)

conformer: shape, relative energy (kcal/mol)
- 1: C1-O2-C3-C4 172°; C7-C8-C9-N10 -80°; C9-N10-O11-H25 -179°; O2 on C3 equatorial; C9 on C8 axial, 0.00
- 2: C1-O2-C3-C4 81°; C7-C8-C9-N10 -154°; C9-N10-O11-H25 179°; O2 on C3 axial; C9 on C8 equatorial, 0.54
- 3: C1-O2-C3-C4 71°; C7-C8-C9-N10 -76°; C9-N10-O11-H25 -178°; O2 on C3 equatorial; C9 on C8 axial, 0.86
- 4: C1-O2-C3-C4 72°; C7-C8-C9-N10 -17°; C9-N10-O11-H25 -179°; O2 on C3 equatorial; C9 on C8 axial, 2.90
- 5: C1-O2-C3-C4 144°; C7-C8-C9-N10 30°; C9-N10-O11-H25 -179°; O2 on C3 axial; C9 on C8 equatorial, 5.72